Relaxed molecules, calculated positions (bohr). Atoms in the order of the SMILES, hydrogens last

atom x y z
N1 6.092 5.048 -1.622
C2 4.279 3.662 -0.820
C3 4.474 2.484 1.666
C4 2.817 0.841 2.669
C5 0.593 -0.257 1.415
C6 0.683 -1.149 -1.072
C7 -1.442 -2.183 -2.210
C8 -3.657 -2.331 -0.823
N9 -5.911 -3.423 -2.014
O10 -7.844 -3.522 -0.755
O11 -5.716 -4.162 -4.193
C12 -3.809 -1.514 1.661
C13 -1.665 -0.494 2.770
H14 5.662 5.776 -3.349
H15 2.544 3.361 -1.888
H16 6.070 3.105 2.784
H17 3.103 0.266 4.613
H18 2.442 -1.083 -2.106
H19 -1.399 -2.885 -4.122
H20 -5.567 -1.683 2.679
H21 -1.743 0.150 4.708

SMILES: N=C/C=C\c1ccc([N+](=O)[O-])cc1


atom x y z
C1 2.144 -2.967 -0.218
C2 0.281 -1.156 0.965
O3 1.533 0.089 2.975
C4 -0.660 0.757 -0.947
N5 -2.378 2.491 0.403
N6 -3.136 4.282 -0.879
N7 -3.949 5.987 -1.889
H8 3.771 -1.931 -0.940
H9 2.804 -4.311 1.190
H10 1.271 -4.006 -1.764
H11 -1.352 -2.198 1.693
H12 0.401 1.357 3.613
H13 0.943 1.801 -1.723
H14 -1.669 -0.191 -2.479

SMILES: C[C@@H](O)CN=[N+]=[N-]


atom x y z
O1 -3.045 3.426 3.307
C2 -4.179 1.477 3.033
O3 -6.474 1.064 4.066
C4 -3.267 -0.807 1.599
C5 -0.947 -0.279 0.082
C6 -0.864 -0.815 -2.377
O7 1.083 -0.435 -4.009
C8 3.258 0.679 -3.002
C9 4.803 -1.158 -1.439
O10 4.454 -3.385 -1.261
O11 6.712 0.080 -0.290
H12 -6.895 2.578 4.992
H13 -4.808 -1.495 0.419
H14 -2.929 -2.275 3.015
H15 0.632 0.550 1.073
H16 -2.449 -1.650 -3.359
H17 4.416 1.268 -4.596
H18 2.824 2.349 -1.870
H19 7.675 -1.178 0.615

SMILES: O=C(O)C/C=C/OCC(=O)O